**Deprotonation enthalpies, computed (isolated molecules, 298.15 K, machine-learned potential, ±2 kJ/mol)**

**C=CC(CO)OC(C)=N**

| ion formed | atom | deprotonation enthalpy (kJ/mol) |
| --- | --- | --- |
| C=CC(C[O-])OC(C)=N | O | 1528 |

**C#CC(C=C)OC(C)=O**

| ion formed | atom | deprotonation enthalpy (kJ/mol) |
| --- | --- | --- |
| C#CC(C=C)OC([CH2-])=O | C | 1530 |
| [C-]#CC(C=C)OC(C)=O | C | 1544 |